Relaxed molecules: computed positions (Å); atoms in the order of the SMILES, hydrogens last

## C=CN[C@H]([SiH3])C(=O)O

17
C=CN[C@H]([SiH3])C(=O)O
C -0.058 2.244 1.185
C 0.228 1.065 1.752
N 0.261 -0.168 1.130
C 0.253 -0.240 -0.313
Si -1.548 -0.366 -0.930
C 1.028 -1.444 -0.750
O 1.542 -2.245 -0.013
O 1.071 -1.546 -2.091
H -0.093 3.129 1.801
H -0.284 2.357 0.136
H 0.426 1.009 2.814
H 0.853 -0.866 1.555
H 0.736 0.634 -0.769
H -1.633 -0.014 -2.359
H -2.364 0.557 -0.126
H -1.989 -1.757 -0.725
H 1.574 -2.346 -2.292

Bonds of each atom but hydrogen, with their lengths:
C1: C2 1.339, H9 1.079, H10 1.079
C2: C1 1.339, N3 1.381, H11 1.082
N3: C2 1.381, C4 1.445, H12 1.009
C4: N3 1.445, Si5 1.908, C6 1.497, H13 1.098
Si5: C4 1.908, H14 1.474, H15 1.471, H16 1.474
C6: C4 1.497, O7 1.204, O8 1.346
O7: C6 1.204
O8: C6 1.346, H17 0.966

Double bonds: C1=C2, C6=O7

Angles: C1–C2–N3 127°, C2–N3–C4 120°, N3–C4–Si5 109°, N3–C4–C6 109°, Si5–C4–C6 110°, C4–C6–O7 125°, C4–C6–O8 112°, O7–C6–O8 123°

## COC/C(O)=C\CCO

21
COC/C(O)=C\CCO
C 0.988 -2.355 0.214
O 1.972 -1.500 -0.346
C 1.623 -0.132 -0.212
C 0.501 0.221 -1.153
O 0.604 -0.399 -2.365
C -0.494 1.082 -0.924
C -0.725 1.829 0.356
C -1.897 1.239 1.131
O -1.657 -0.112 1.488
H 0.049 -2.298 -0.344
H 0.797 -2.094 1.257
H 1.376 -3.366 0.154
H 2.520 0.424 -0.487
H 1.360 0.097 0.821
H 1.270 -1.091 -2.264
H -1.203 1.239 -1.730
H 0.158 1.812 0.993
H -0.940 2.878 0.137
H -2.814 1.323 0.539
H -2.048 1.776 2.066
H -1.441 -0.573 0.671

Bonds of each atom but hydrogen, with their lengths:
C1: O2 1.419, H10 1.094, H11 1.092, H12 1.085
O2: C1 1.419, C3 1.418
C3: O2 1.418, C4 1.506, H13 1.091, H14 1.090
C4: C3 1.506, O5 1.365, C6 1.336
O5: C4 1.365, H15 0.966
C6: C4 1.336, C7 1.500, H16 1.085
C7: C6 1.500, C8 1.524, H17 1.089, H18 1.093
C8: C7 1.524, O9 1.418, H19 1.095, H20 1.089
O9: C8 1.418, H21 0.963

Double bond: C4=C6

Angles: C1–O2–C3 112°, O2–C3–C4 111°, C3–C4–O5 113°, C3–C4–C6 127°, O5–C4–C6 120°, C4–C6–C7 126°, C6–C7–C8 111°, C7–C8–O9 112°

## Nc1ccc(CBC=O)cc1

21
Nc1ccc(CBC=O)cc1
N 1.833 1.262 -2.731
C 1.105 0.608 -1.749
C -0.197 0.165 -2.006
C -0.899 -0.533 -1.042
C -0.325 -0.841 0.201
C -1.108 -1.622 1.247
B -1.621 -0.234 1.679
C -0.871 0.554 2.859
O 0.124 0.132 3.427
C 0.970 -0.366 0.457
C 1.678 0.334 -0.503
H 2.592 1.831 -2.399
H 1.288 1.720 -3.441
H -0.652 0.372 -2.966
H -1.906 -0.868 -1.251
H -0.443 -2.127 1.941
H -1.811 -2.303 0.781
H -2.560 0.275 1.151
H -1.294 1.517 3.213
H 1.413 -0.554 1.424
H 2.682 0.677 -0.290

Bonds of each atom but hydrogen, with their lengths:
N1: C2 1.386, H12 1.005, H13 1.005
C2: N1 1.386, C3 1.399, C11 1.399
C3: C2 1.399, C4 1.382, H14 1.082
C4: C3 1.382, C5 1.403, H15 1.082
C5: C4 1.403, C6 1.522, C10 1.403
C6: C5 1.522, B7 1.542, H16 1.086, H17 1.084
B7: C6 1.542, C8 1.605, H18 1.191
C8: B7 1.605, O9 1.221, H19 1.110
O9: C8 1.221
C10: C5 1.403, C11 1.383, H20 1.080
C11: C2 1.399, C10 1.383, H21 1.082

Double bond: C8=O9
Aromatic bonds: C2:C3, C2:C11, C3:C4, C4:C5, C5:C10, C10:C11

Angles: N1–C2–C3 121°, N1–C2–C11 121°, C3–C2–C11 119°, C2–C3–C4 120°, C3–C4–C5 121°, C4–C5–C6 121°, C4–C5–C10 118°, C6–C5–C10 122°, C5–C6–B7 84°, C6–B7–C8 120°, B7–C8–O9 124°, C5–C10–C11 121°, C2–C11–C10 121°